# Deprotonation enthalpies (computed, isolated molecules, 298.15 K, ±0.02 eV)

## COC(O)CC=O

ion formed: atom, deprotonation enthalpy (eV)
- COC(O)[CH-]C=O: C, 15.201
- COC([O-])CC=O: O, 15.440

## COCC(O)CC=O

- COCC(O)[CH-]C=O: C, 15.364
- COCC([O-])CC=O: O, 15.754